A relaxed molecule: calculated positions (Å); atoms in the order of the SMILES, hydrogens last

O=C(O)CSSCC1CC1:

20
O=C(O)CSSCC1CC1
O 1.777 0.379 2.194
C 1.450 -0.774 2.297
O 2.259 -1.797 1.960
C 0.111 -1.258 2.767
S -1.004 -1.527 1.349
S -1.748 0.320 0.962
C -0.540 1.060 -0.186
C -0.362 0.291 -1.457
C -1.369 0.448 -2.554
C 0.005 1.045 -2.706
H 3.073 -1.403 1.621
H -0.338 -0.525 3.429
H 0.202 -2.225 3.260
H 0.397 1.208 0.348
H -0.972 2.043 -0.393
H 0.077 -0.690 -1.338
H -2.193 1.123 -2.373
H -1.615 -0.418 -3.150
H 0.689 0.579 -3.399
H 0.098 2.118 -2.630